Bond dissociation enthalpies, computed (gas phase, 298.15 K, some bonds left out, from a machine-learned potential, ±0.5 kcal/mol)

FC1C=CC(Br)C=C1

bond,radicals formed,bond dissociation enthalpy (kcal/mol)
C-Br,FC1C=C[CH]C=C1 + [Br],47.1
C-H,FC1C=C[C](Br)C=C1 + [H],77.1
C-H,FC1C=[C]C(Br)C=C1 + [H],112.0
C-H,FC1[C]=CC(Br)C=C1 + [H],112.1

FC1C=CC(C2CCC2)C=C1

bond,radicals formed,bond dissociation enthalpy (kcal/mol)
C-C,FC1C=C[CH]C=C1 + [CH]1CCC1,67.1
C-H,FC1C=C[C](C2CCC2)C=C1 + [H],74.9
C-H,F[C]1C=CC(C2CCC2)C=C1 + [H],76.1
C-F,[F] + [CH]1C=CC(C2CCC2)C=C1,89.5
C-H,FC1C=CC([C]2CCC2)C=C1 + [H],99.1
C-H,FC1C=CC(C2C[CH]C2)C=C1 + [H],100.2
C-H,FC1C=CC(C2[CH]CC2)C=C1 + [H],100.4
C-H,FC1C=[C]C(C2CCC2)C=C1 + [H],110.2
C-H,FC1[C]=CC(C2CCC2)C=C1 + [H],111.3

FC1C=CC(F)C=C1

bond,radicals formed,bond dissociation enthalpy (kcal/mol)
C-H,F[C]1C=CC(F)C=C1 + [H],74.5
C-F,[F] + FC1C=C[CH]C=C1,88.0
C-H,FC1[C]=CC(F)C=C1 + [H],111.8

FCC1C=CC(Cl)C=C1

bond,radicals formed,bond dissociation enthalpy (kcal/mol)
C-Cl,FCC1C=C[CH]C=C1 + [Cl],60.7
C-C,[CH2]F + ClC1C=C[CH]C=C1,65.9
C-H,FC[C]1C=CC(Cl)C=C1 + [H],74.9
C-H,FCC1C=C[C](Cl)C=C1 + [H],75.5
C-H,F[CH]C1C=CC(Cl)C=C1 + [H],100.2
C-H,FCC1[C]=CC(Cl)C=C1 + [H],110.4
C-H,FCC1C=[C]C(Cl)C=C1 + [H],111.8
C-F,[F] + [CH2]C1C=CC(Cl)C=C1,113.5